**Tautomers, computed (isolated molecules, 298.15 K, ±0.6 kcal/mol)**

tautomer A                     tautomer B                     ΔH (A to B) (kcal/mol)  ΔG (A to B) (kcal/mol)  B at equilibrium (%)
CC(O)=NC1CCN([N+](=O)[O-])CC1  CC(=O)NC1CCN([N+](=O)[O-])CC1  -13.0                   -13.0                   >99
C=C(O)NC1CCN([N+](=O)[O-])CC1  CC(=O)NC1CCN([N+](=O)[O-])CC1  -25.0                   -25.9                   >99
CC(O)=NC1CCN(c2ccccc2)CC1      CC(=O)NC1CCN(c2ccccc2)CC1      -12.9                   -13.3                   >99
C=C(O)NC1CCN(c2ccccc2)CC1      CC(=O)NC1CCN(c2ccccc2)CC1      -24.8                   -25.7                   >99
CC(O)=NN1CCC(Br)CC1            CC(=O)NN1CCC(Br)CC1            -4.0                    -4.6                    >99
C=C(O)NN1CCC(Br)CC1            CC(=O)NN1CCC(Br)CC1            -21.2                   -22.2                   >99
CC(O)=NN1CCC(C#N)CC1           CC(=O)NN1CCC(C#N)CC1           -4.0                    -4.7                    >99
C=C(O)NN1CCC(C#N)CC1           CC(=O)NN1CCC(C#N)CC1           -21.2                   -22.3                   >99
CC(O)=NN1CCC(C(=O)O)CC1        CC(=O)NN1CCC(C(=O)O)CC1        -4.0                    -4.8                    >99
CC(=O)NN1CCC(=C(O)O)CC1        CC(=O)NN1CCC(C(=O)O)CC1        -26.5                   -25.8                   >99
CC(O)=NN1CCC(=C(O)O)CC1        CC(=O)NN1CCC(C(=O)O)CC1        -29.9                   -30.1                   >99
C=C(O)NN1CCC(C(=O)O)CC1        CC(=O)NN1CCC(C(=O)O)CC1        -21.5                   -22.8                   >99
CC(=O)NN1CCC(=C(C)O)CC1        CC(=O)NN1CCC(C(C)=O)CC1        -11.1                   -11.0                   >99
C=C(O)NN1CCC(=C(C)O)CC1        CC(=O)NN1CCC(C(C)=O)CC1        -32.4                   -33.2                   >99
CC(O)=NN1CCC(=C(C)O)CC1        CC(=O)NN1CCC(C(C)=O)CC1        -15.6                   -16.3                   >99
CC(=O)C1CCN(N=C(C)O)CC1        CC(=O)NN1CCC(C(C)=O)CC1        -4.2                    -4.7                    >99
CC(O)=NN1CCC(C(C)C)CC1         CC(=O)NN1CCC(C(C)C)CC1         -4.3                    -5.0                    >99
C=C(O)NN1CCC(C(C)C)CC1         CC(=O)NN1CCC(C(C)C)CC1         -23.6                   -24.7                   >99
CC(O)=NN1CCC(C2CC2)CC1         CC(=O)NN1CCC(C2CC2)CC1         -4.3                    -5.1                    >99
C=C(O)NN1CCC(C2CC2)CC1         CC(=O)NN1CCC(C2CC2)CC1         -21.2                   -22.2                   >99